## Computed proton affinities of CC(=O)OCSC(=O)CO (isolated molecules, 298.15 K, ±0.5 kcal/mol)

ion formed,atom,proton affinity (kcal/mol)
CC(=O)OCSC(=[OH+])CO,O,207.7
CC(=[OH+])OCSC(=O)CO,O,207.6
CC(=O)OCSC(=O)C[OH2+],O,192.2
CC(=O)OC[SH+]C(=O)CO,S,190.1